Computed electron affinities of radicals (isolated molecules, 298.15 K, ±0.02 eV)

radical: anion; electron affinity (eV)
O=C(OC[S])C(O)c1ccccc1: O=C(OC[S-])C(O)c1ccccc1; 2.740
O=C(OCS)[C](O)c1ccccc1: O=C(OCS)[C-](O)c1ccccc1; 1.853
[O]C(C(=O)OCS)c1ccccc1: O=C(OCS)C([O-])c1ccccc1; 2.764
O=C(OC[N+](=O)[O-])[C](O)CO: O=C(OC[N+](=O)[O-])[C-](O)CO; 2.146
[O]C(CO)C(=O)OC[N+](=O)[O-]: O=C(OC[N+](=O)[O-])C([O-])CO; 3.224
[O]CC(O)C(=O)OC[N+](=O)[O-]: O=C(OC[N+](=O)[O-])C(O)C[O-]; 3.064
O=C(OC[N+](=O)[O-])[C](O)Cc1ccccc1: O=C(OC[N+](=O)[O-])[C-](O)Cc1ccccc1; 1.958
[O]C(Cc1ccccc1)C(=O)OC[N+](=O)[O-]: O=C(OC[N+](=O)[O-])C([O-])Cc1ccccc1; 2.994